Geometry (calculated, isolated molecules, Å, at the energy minimum)

29
C12H15FO
H -0.5794 0.8828 -1.3994
H -2.3508 1.3623 0.0742
C 0.1212 3.9263 -0.8369
H 1.8831 1.1803 -0.4528
C -0.0565 2.7450 -0.6733
H 0.2768 4.9658 -0.9851
C 0.2188 -1.8007 0.0969
C 3.3624 -0.9961 -1.3725
C -1.4971 -0.2751 1.1850
H 3.0468 -1.4630 -2.3091
F 0.2936 -2.9784 -0.6415
H 3.4557 0.0823 -1.5278
H -1.6328 -1.1534 -0.8055
O 2.4626 -1.3051 -0.3310
C -1.2451 -1.4129 0.1816
C -3.8868 -0.5429 2.3439
H -1.2884 1.8548 1.3747
H -1.7787 -2.3040 0.5072
H 4.3308 -1.3927 -1.0827
H -0.7416 -0.3561 1.9720
C 1.0462 0.6233 -0.0345
H 0.6017 -2.0296 1.0949
C 1.1575 -0.8075 -0.5543
C -2.8012 -0.4280 1.8324
H -4.8393 -0.6496 2.7999
H 0.9394 -0.8132 -1.6311
H 1.1738 0.6407 1.0499
C -0.2654 1.3143 -0.4440
C -1.4074 1.1304 0.5688
SMILES: C#C[C@@H]1C[C@@H](C#C)C[C@@H](OC)[C@H](F)C1

29
C12H15FO
C 0.5822 0.3154 3.0193
C 0.4325 -0.1324 1.6327
H -2.9851 -2.3188 -0.9483
C -1.3666 -0.4344 -0.1577
H 1.4459 -1.0824 -0.7893
H -1.0235 -1.4759 -0.0828
C 1.6297 -0.0112 -0.6621
C -0.9283 0.3247 1.0867
H 2.5431 -0.0976 1.2855
H -1.5427 0.8322 -1.8666
H 0.4310 -1.2274 1.6402
H -4.4407 -1.2976 -0.8775
H -1.6842 0.1285 1.8447
O -2.7816 -0.4158 -0.1533
H 0.8106 1.0564 5.1496
C -3.3740 -1.3056 -1.0806
C 0.7051 0.7149 4.1501
C 4.0279 0.5604 -1.6857
C 2.9473 0.2819 -1.2298
H -0.9254 1.4030 0.9149
H 0.4674 1.7750 -1.0036
C 0.5508 0.7731 -1.4286
F -0.7455 -0.9368 -2.3832
C -0.8145 0.1236 -1.4664
H 0.8576 0.8960 -2.4664
H 1.7477 1.4208 0.9303
H 4.9807 0.7938 -2.0914
C 1.6523 0.3370 0.8326
H -3.1994 -1.0009 -2.1132
SMILES: C#C[C@@H]1C[C@H](C#C)C[C@@H](F)[C@H](OC)C1

17
C4H9FN2O
C -0.3873 -0.0973 0.9414
H -0.4977 0.9683 1.1440
C 0.0225 -0.3051 -0.5148
H 2.6754 1.7162 -0.4471
H 2.1113 -0.5630 -0.2279
H 1.6707 -0.0454 -1.8519
O -1.7498 -0.0103 -1.8918
C 1.4609 0.1099 -0.7876
C -1.6671 -0.8124 1.2940
H -1.9579 -0.6068 2.3227
H -2.4863 -0.5425 0.6277
H -0.1488 -1.3389 -0.8188
F -1.4796 -2.1860 1.1808
N 1.7020 1.4735 -0.3298
H 1.1642 2.1235 -0.8877
N -0.8499 0.5748 -1.3359
H 0.4172 -0.4586 1.5828
SMILES: NC[C@@H](CCF)N=O

20
C8H8ClNO2
H -0.7270 2.5473 -1.1448
C 2.4224 0.1066 1.4118
C -1.4791 -1.3904 0.2191
H 1.3315 2.9550 -0.0273
H -1.6886 -3.4420 -0.2749
C 0.5955 -0.3143 0.1458
Cl -0.3622 0.9756 -2.8477
C 2.3963 1.4534 1.0912
O -1.8532 -0.6640 1.0970
C 1.3917 1.9100 0.2460
C -0.6515 1.4647 -1.1458
N 1.5303 -0.7755 0.9440
C 0.4528 1.0172 -0.2498
H 3.1819 -0.2944 2.0687
H -2.3511 -2.3338 -1.4666
H 3.1388 2.1260 1.4929
H -3.2184 -2.5927 0.0708
C -2.2451 -2.5158 -0.3990
O -0.2587 -1.2721 -0.3758
H -1.6062 1.0394 -0.8556
SMILES: CC(=O)Oc1ncccc1CCl

18
C6H6BNO4
H 0.8996 2.3900 -2.6937
O -1.7137 -0.5851 -1.2443
C 1.3024 0.5786 0.1486
H -0.4710 1.5623 0.8389
O 0.6275 1.9886 -1.8650
C -0.1098 0.5442 0.6841
O 2.2239 0.0322 0.7338
H -2.7569 -2.9707 0.6529
H 3.4364 0.7507 -1.1178
C -1.0594 -0.3384 -0.1133
C -2.2451 -2.0999 0.2790
C -0.4068 -0.4674 1.8598
N -2.4844 -1.7499 -0.9694
H -0.9165 -0.0138 2.7058
B 1.6237 1.3252 -1.2395
C -1.3122 -1.2074 0.8697
H 0.4792 -1.0020 2.1885
O 2.8831 1.2626 -1.7181
SMILES: O=C(B(O)O)[C@@H]1Cc2cnoc21

19
C5H9NO4
H -1.0050 2.6051 -2.4324
O -0.9229 2.2990 0.0248
O -0.2440 0.3088 1.7204
C 0.9195 0.8218 -0.3466
C 1.4135 -1.1873 1.0895
H -0.7015 1.1205 1.4344
C 0.3302 -0.2335 0.5785
N -0.2535 2.0237 -2.1081
H 1.2270 -1.5984 2.0954
H -0.6352 -2.8316 0.6413
H 1.6645 1.3968 0.2022
H -2.0851 -2.2957 -0.2226
O 2.3960 -1.4693 0.4531
O -0.5977 -0.9360 -0.2226
H 0.2722 1.4872 -2.7698
C -0.1736 1.7692 -0.7863
H -1.7210 -1.6264 1.3827
H 1.4085 0.3267 -1.1814
C -1.2919 -1.9808 0.4474
SMILES: CO[C@@](O)(C=O)CC(N)=O